## Calculated bond lengths and angles (gas phase, atoms numbered as in the SMILES, hydrogens last)

### C#Cc1ncccc1F

bond	length (Å)
C1#C2	1.205
C2-C3	1.431
C3:N4	1.340
N4:C5	1.331
C5:C6	1.391
C6:C7	1.387
C7:C8	1.380
C8-F9	1.334
C8:C3	1.395

angle	value (degrees)
C1-C2-C3	178.7
C2-C3-N4	118.6
C2-C3-C8	120.2
N4-C3-C8	121.2
C3-N4-C5	118.1
N4-C5-C6	123.8
C5-C6-C7	118.7
C6-C7-C8	117.4
C7-C8-F9	119.6
C7-C8-C3	121.0
F9-C8-C3	119.5

### C#Cc1ncccc1NC(C)=O

bond	length (Å)
C1#C2	1.208
C2-C3	1.435
C3:N4	1.336
N4:C5	1.331
C5:C6	1.389
C6:C7	1.386
C7:C8	1.394
C8-N9	1.395
N9-C10	1.373
C10-C11	1.509
C10=O12	1.214
C8:C3	1.409

angle	value (degrees)
C1-C2-C3	176.0
C2-C3-N4	117.4
C2-C3-C8	119.0
N4-C3-C8	123.6
C3-N4-C5	117.6
N4-C5-C6	123.0
C5-C6-C7	119.7
C6-C7-C8	118.1
C7-C8-N9	124.4
C7-C8-C3	117.9
N9-C8-C3	117.7
C8-N9-C10	128.0
N9-C10-C11	113.7
N9-C10-O12	123.7